Acidities, calculated (isolated molecules, 298.15 K, machine-learned potential, ±0.02 eV)

NC(=O)COC(=O)NCCc1ccccc1:

ion formed,atom,deprotonation enthalpy (eV)
NC(=O)COC(=O)[N-]CCc1ccccc1,N,15.011
[NH-]C(=O)COC(=O)NCCc1ccccc1,N,15.136

CC(=O)OCC#CCc1ccccc1:

ion formed,atom,deprotonation enthalpy (eV)
[CH2-]C(=O)OCC#CCc1ccccc1,C,16.009

CC(=O)CC#CCC(F)F:

ion formed,atom,deprotonation enthalpy (eV)
CC(=O)[CH-]C#CCC(F)F,C,15.032
[CH2-]C(=O)CC#CCC(F)F,C,15.644

C#CCC=NCC(=O)OC:

ion formed,atom,deprotonation enthalpy (eV)
C#CCC=N[CH-]C(=O)OC,C,15.408
[C-]#CCC=NCC(=O)OC,C,16.194

NC(=O)c1ncccc1F:

ion formed,atom,deprotonation enthalpy (eV)
[NH-]C(=O)c1ncccc1F,N,15.520

NC(=O)C(Cl)CCO:

ion formed,atom,deprotonation enthalpy (eV)
[NH-]C(=O)C(Cl)CCO,N,15.015
NC(=O)[C-](Cl)CCO,C,15.465